Conformers, computed (gas phase, atoms numbered as in the SMILES, hydrogens last, ±0.1 kcal/mol)

COC(=O)c1cccc([N+](=O)[O-])n1:

conformer  shape                                                    energy above the lowest (kcal/mol)
1          C1-O2-C3-O4 0°; O2-C3-C5-C6 180°; C8-C9-N10-O11 -1°      0.00
2          C1-O2-C3-O4 0°; O2-C3-C5-C6 1°; C8-C9-N10-O11 -179°      1.71
3          C1-O2-C3-O4 166°; O2-C3-C5-C6 157°; C8-C9-N10-O11 -172°  7.28

COc1cccc(-c2ccccc2)n1:

conformer  shape                                energy above the lowest (kcal/mol)
1          C1-O2-C3-C4 -179°; C6-C7-C8-C9 156°  0.00
2          C1-O2-C3-C4 1°; C6-C7-C8-C9 156°     3.97

COc1cccc(C#N)n1:

conformer  shape              energy above the lowest (kcal/mol)
1          C1-O2-C3-C4 -180°  0.00
2          C1-O2-C3-C4 -1°    4.70

COc1cccc(C(C)=O)n1:

conformer  shape                                energy above the lowest (kcal/mol)
1          C1-O2-C3-C4 180°; C6-C7-C8-C9 -180°  0.00
2          C1-O2-C3-C4 0°; C6-C7-C8-C9 -179°    3.86
3          C1-O2-C3-C4 180°; C6-C7-C8-C9 1°     4.16

COc1cccc(C(C)C)n1:

conformer  shape                                energy above the lowest (kcal/mol)
1          C1-O2-C3-C4 180°; C6-C7-C8-C9 119°   0.00
2          C1-O2-C3-C4 -180°; C6-C7-C8-C9 125°  0.04
3          C1-O2-C3-C4 180°; C6-C7-C8-C9 -110°  0.68
4          C1-O2-C3-C4 0°; C6-C7-C8-C9 119°     3.93

COc1cccc(C(F)(F)F)n1:

conformer  shape                               energy above the lowest (kcal/mol)
1          C1-O2-C3-C4 180°; C6-C7-C8-F9 120°  0.00
2          C1-O2-C3-C4 1°; C6-C7-C8-F9 119°    4.71